Reaction enthalpies from bond strengths (computed, isolated molecules, 298.15 K, bond dissociation enthalpies in kcal/mol, ±0.5 kcal/mol):

N#Cc1c[nH]c(Br)n1 + F -> N#Cc1c[nH]c(F)n1 + Br; broken C-Br in N#Cc1c[nH]c(Br)n1 83.8, F-H in F 136.3; formed C-F in N#Cc1c[nH]c(F)n1 129.2, Br-H in Br 87.2; ΔH 220.1 - 216.4 = 3.7 kcal/mol

N#Cc1c[nH]c(C=O)n1 + Cl -> N#Cc1nc(C=O)[nH]c1Cl + [H][H]; broken C-H in N#Cc1c[nH]c(C=O)n1 121.9, Cl-H in Cl 103.0; formed C-Cl in N#Cc1nc(C=O)[nH]c1Cl 101.1, H-H in [H][H] 104.1; ΔH 224.9 - 205.2 = 19.7 kcal/mol

N#Cc1c[nH]c(Cc2ccccc2)n1 + OO -> Oc1c[nH]c(Cc2ccccc2)n1 + N#CO; broken C-C in N#Cc1c[nH]c(Cc2ccccc2)n1 138.8, O-O in OO 50.1; formed C-O in Oc1c[nH]c(Cc2ccccc2)n1 117.1, C-O in N#CO 117.6; ΔH 188.9 - 234.7 = -45.8 kcal/mol

N#Cc1c[nH]c(F)n1 + C -> CF + N#Cc1c[nH]cn1; broken F-C in N#Cc1c[nH]c(F)n1 129.2, C-H in C 104.7; formed F-C in CF 110.3, C-H in N#Cc1c[nH]cn1 117.9; ΔH 233.9 - 228.2 = 5.7 kcal/mol